**Conformers of CC(=O)NC(C)(C)C[N+](=O)[O-] (calculated, isolated molecules, atoms numbered as in the SMILES, hydrogens last, from a machine-learned potential, ±0.4 kJ/mol)**

conformer: shape | ΔE (kJ/mol)
1: C1-C2-N4-C5 -167°; C2-N4-C5-C6 -66°; N4-C5-C8-N9 66°; C5-C8-N9-O10 -75° | 0.00
2: C1-C2-N4-C5 175°; C2-N4-C5-C6 178°; N4-C5-C8-N9 166°; C5-C8-N9-O10 -98° | 7.81
3: C1-C2-N4-C5 178°; C2-N4-C5-C6 177°; N4-C5-C8-N9 166°; C5-C8-N9-O10 -99° | 7.93
4: C1-C2-N4-C5 -177°; C2-N4-C5-C6 -62°; N4-C5-C8-N9 -179°; C5-C8-N9-O10 -88° | 20.12
5: C1-C2-N4-C5 171°; C2-N4-C5-C6 165°; N4-C5-C8-N9 58°; C5-C8-N9-O10 -91° | 20.48